Proton affinities, computed (isolated molecules, 298.15 K, ±0.5 kcal/mol)

**O=Cc1coc(S)n1**

| ion formed | atom | proton affinity (kcal/mol) |
| --- | --- | --- |
| O=Cc1coc(S)[nH+]1 | N | 208.6 |
| [OH+]=Cc1coc(S)n1 | O | 199.2 |
| O=Cc1coc([SH2+])n1 | S | 166.2 |

**OB(O)N1CCSC1O**

| ion formed | atom | proton affinity (kcal/mol) |
| --- | --- | --- |
| OB(O)[NH+]1CCSC1O | N | 209.8 |

**COCC=CCCl**

| ion formed | atom | proton affinity (kcal/mol) |
| --- | --- | --- |
| C[OH+]CC=CCCl | O | 199.6 |

**COCC=NCN(C)C**

| ion formed | atom | proton affinity (kcal/mol) |
| --- | --- | --- |
| COCC=NC[NH+](C)C | N | 233.9 |
| COCC=[NH+]CN(C)C | N | 233.1 |

**C#CCCCCCOC**

| ion formed | atom | proton affinity (kcal/mol) |
| --- | --- | --- |
| C#CCCCCC[OH+]C | O | 205.7 |

**NCc1nc(F)cs1**

| ion formed | atom | proton affinity (kcal/mol) |
| --- | --- | --- |
| NCc1[nH+]c(F)cs1 | N | 217.1 |
| [NH3+]Cc1nc(F)cs1 | N | 216.5 |

**CCC(C)CCN**

| ion formed | atom | proton affinity (kcal/mol) |
| --- | --- | --- |
| CCC(C)CC[NH3+] | N | 221.7 |